**Heats of reaction (calculated, gas phase, 298.15 K, ±3 kJ/mol)**

reaction,type,heat of reaction (kJ/mol),ΔG (kJ/mol),log10 K
Clc1cccc(NCC2CC2)c1 + ClCl = Clc1ccc(NCC2CC2)cc1Cl + Cl,chlorination of the aromatic ring,-113.3,-110.4,19.3
Clc1cccc(NCC2CC2)c1 + O[N+](=O)[O-] = O=[N+]([O-])c1cc(Cl)cc(NCC2CC2)c1 + O,nitration of the aromatic ring with nitric acid,-126.0,-119.8,21.0